**Computed enthalpies of homolysis (gas phase, 298.15 K, some bonds left out, ±0.5 kcal/mol)**

CN(C)C1CCN(C=O)C1

| bond | radicals formed | enthalpy of homolysis (kcal/mol) |
| --- | --- | --- |
| C-N | [CH3] (methyl radical) + C[N]C1CCN(C=O)C1 | 78.4 |
| C-N | C[N]C + O=CN1C[CH]CC1 | 78.8 |
| C-H | CN(C)[C]1CCN(C=O)C1 + [H] (hydrogen atom) | 91.3 |
| C-H | CN(C)C1C[CH]N(C=O)C1 + [H] (hydrogen atom) | 91.4 |
| C-H | CN(C)C1[CH]N(C=O)CC1 + [H] (hydrogen atom) | 91.8 |
| C-N | CN(C)C1CC[N]C1 + [CH]=O (formyl radical) | 92.2 |
| C-H | [CH2]N(C)C1CCN(C=O)C1 + [H] (hydrogen atom) | 93.3 |
| C-H | CN(C)C1CCN([C]=O)C1 + [H] (hydrogen atom) | 93.9 |
| C-H | CN(C)C1[CH]CN(C=O)C1 + [H] (hydrogen atom) | 100.1 |

COC(=O)C=COP(=O)(O)O

| bond | radicals formed | enthalpy of homolysis (kcal/mol) |
| --- | --- | --- |
| C-O | [CH3] (methyl radical) + [O]C(=O)C=COP(=O)(O)O | 90.9 |
| O-P | COC(=O)C=C[O] + O=[P](O)O | 91.6 |
| C-H | [CH2]OC(=O)C=COP(=O)(O)O + [H] (hydrogen atom) | 100.6 |
| C-O | C[O] (methoxy radical) + O=[C]C=COP(=O)(O)O | 102.7 |
| C-O | [CH]=CC(=O)OC + [O]P(=O)(O)O | 108.4 |
| C-H | COC(=O)C=[C]OP(=O)(O)O + [H] (hydrogen atom) | 108.6 |
| C-C | CO[C]=O + [CH]=COP(=O)(O)O | 111.3 |
| C-H | COC(=O)[C]=COP(=O)(O)O + [H] (hydrogen atom) | 113.4 |
| O-H | COC(=O)C=COP([O])(=O)O + [H] (hydrogen atom) | 118.4 |
| O-P | COC(=O)C=CO[P](=O)O + [OH] (hydroxyl radical) | 126.0 |

CC(=O)Nc1ccc2c(C(C)C)c[nH]c2c1

| bond | radicals formed | enthalpy of homolysis (kcal/mol) |
| --- | --- | --- |
| C-C | C[CH]c1c[nH]c2cc(NC(C)=O)ccc12 + [CH3] (methyl radical) | 76.3 |
| C-N | C[C]=O (acetyl radical) + CC(C)c1c[nH]c2cc([NH])ccc12 | 81.0 |
| C-H | C[C](C)c1c[nH]c2cc(NC(C)=O)ccc12 + [H] (hydrogen atom) | 87.1 |
| C-C | [CH3] (methyl radical) + CC(C)c1c[nH]c2cc(N[C]=O)ccc12 | 87.6 |
| N-H | CC(=O)Nc1ccc2c(c1)[N]C=C2C(C)C + [H] (hydrogen atom) | 89.7 |
| N-H | CC(=O)[N]c1ccc2c(C(C)C)c[nH]c2c1 + [H] (hydrogen atom) | 93.2 |
| C-H | [CH2]C(=O)Nc1ccc2c(C(C)C)c[nH]c2c1 + [H] (hydrogen atom) | 98.1 |
| C-H | [CH2]C(C)c1c[nH]c2cc(NC(C)=O)ccc12 + [H] (hydrogen atom) | 101.8 |
| C-C | CC(=O)Nc1ccc2[c]c[nH]c2c1 + C[CH]C (isopropyl radical) | 108.2 |
| C-N | CC([NH])=O + CC(C)c1c[nH]c2c[c]ccc12 | 110.4 |
| C-H | CC(=O)Nc1c[c]c2c(C(C)C)c[nH]c2c1 + [H] (hydrogen atom) | 112.8 |
| C-H | CC(=O)Nc1[c]cc2c(C(C)C)c[nH]c2c1 + [H] (hydrogen atom) | 113.2 |
| C-H | CC(=O)Nc1[c]c2[nH]cc(C(C)C)c2cc1 + [H] (hydrogen atom) | 114.1 |
| C-H | CC(=O)Nc1ccc2c(C(C)C)[c][nH]c2c1 + [H] (hydrogen atom) | 118.9 |

O=C(O)C1CCCC1C=NO

| bond | radicals formed | enthalpy of homolysis (kcal/mol) |
| --- | --- | --- |
| N-O | [N]=CC1CCCC1C(=O)O + [OH] (hydroxyl radical) | 61.9 |
| C-H | O=C(O)C1CCC[C]1C=NO + [H] (hydrogen atom) | 81.9 |
| O-H | [O]N=CC1CCCC1C(=O)O + [H] (hydrogen atom) | 84.8 |
| C-H | O=C(O)[C]1CCCC1C=NO + [H] (hydrogen atom) | 89.3 |
| C-C | O=[C]O + ON=CC1[CH]CCC1 | 90.4 |
| C-C | O=C(O)C1[CH]CCC1 + [CH]=NO | 94.2 |
| C-H | O=C(O)C1[CH]CCC1C=NO + [H] (hydrogen atom) | 97.6 |
| C-H | O=C(O)C1C[CH]CC1C=NO + [H] (hydrogen atom) | 97.7 |
| C-H | O=C(O)C1CC[CH]C1C=NO + [H] (hydrogen atom) | 98.3 |
| C-H | O=C(O)C1CCCC1[C]=NO + [H] (hydrogen atom) | 104.5 |
| C-O | O=[C]C1CCCC1C=NO + [OH] (hydroxyl radical) | 109.1 |
| O-H | [O]C(=O)C1CCCC1C=NO + [H] (hydrogen atom) | 110.3 |

Cc1ccc(C#N)[nH]1

| bond | radicals formed | enthalpy of homolysis (kcal/mol) |
| --- | --- | --- |
| C-H | [CH2]c1ccc(C#N)[nH]1 + [H] (hydrogen atom) | 87.5 |
| C-C | [CH3] (methyl radical) + N#Cc1cc[c][nH]1 | 112.2 |
| C-H | Cc1[c]cc(C#N)[nH]1 + [H] (hydrogen atom) | 120.0 |
| C-H | Cc1c[c]c(C#N)[nH]1 + [H] (hydrogen atom) | 120.4 |
| C-C | Cc1cc[c][nH]1 + [C]#N | 142.2 |

C#CCOC(=O)C(N)C#C

| bond | radicals formed | enthalpy of homolysis (kcal/mol) |
| --- | --- | --- |
| C-N | C#C[CH]C(=O)OCC#C + [NH2] (amino radical) | 70.6 |
| C-H | C#CCOC(=O)[C](N)C#C + [H] (hydrogen atom) | 71.5 |
| C-C | C#CCO[C]=O + C#C[CH]N | 72.8 |
| C-H | C#C[CH]OC(=O)C(N)C#C + [H] (hydrogen atom) | 87.9 |
| C-O | C#CC[O] + C#CC(N)[C]=O | 99.6 |
| C-C | C#CCOC(=O)[CH]N + [C]#C | 101.5 |
| N-H | C#CCOC(=O)C([NH])C#C + [H] (hydrogen atom) | 102.9 |
| C-C | [C]#C + C#CC(N)C(=O)O[CH2] | 121.3 |
| C-H | [C]#CC(N)C(=O)OCC#C + [H] (hydrogen atom) | 133.1 |
| C-H | [C]#CCOC(=O)C(N)C#C + [H] (hydrogen atom) | 133.9 |

CP(C)(=O)C1CC(Br)CO1

| bond | radicals formed | enthalpy of homolysis (kcal/mol) |
| --- | --- | --- |
| C-Br | CP(C)(=O)C1C[CH]CO1 + [Br] (bromine atom) | 69.2 |
| C-P | C[P](C)=O + BrC1C[CH]OC1 | 78.9 |
| C-P | [CH3] (methyl radical) + C[P](=O)C1CC(Br)CO1 | 86.0 |
| C-H | CP(C)(=O)C1CC(Br)[CH]O1 + [H] (hydrogen atom) | 89.5 |
| C-H | CP(C)(=O)[C]1CC(Br)CO1 + [H] (hydrogen atom) | 89.6 |
| C-H | CP(C)(=O)C1[CH]C(Br)CO1 + [H] (hydrogen atom) | 94.5 |
| C-H | CP(C)(=O)C1C[C](Br)CO1 + [H] (hydrogen atom) | 98.1 |
| C-H | [CH2]P(C)(=O)C1CC(Br)CO1 + [H] (hydrogen atom) | 102.6 |

N#CCCCCF

| bond | radicals formed | enthalpy of homolysis (kcal/mol) |
| --- | --- | --- |
| C-C | [CH2]C#N + [CH2]CCF | 83.7 |
| C-C | [CH2]CC#N + [CH2]CF | 91.8 |
| C-C | [CH2]CCC#N + [CH2]F | 92.4 |
| C-H | N#C[CH]CCCF + [H] (hydrogen atom) | 92.8 |
| C-H | N#CCCC[CH]F + [H] (hydrogen atom) | 99.4 |
| C-H | N#CC[CH]CCF + [H] (hydrogen atom) | 100.6 |
| C-H | N#CCC[CH]CF + [H] (hydrogen atom) | 100.6 |
| C-F | [CH2]CCCC#N + [F] (fluorine atom) | 113.1 |
| C-C | [C]#N + [CH2]CCCF | 121.5 |